## Torsional profiles, calculated (isolated molecules, the rest relaxed at each angle, atoms numbered as in the SMILES, hydrogens last, machine-learned potential, ±0.4 kJ/mol)

### O/N=C/c1ccc(F)cc1

N2-C3-C4-C5 angle (degrees): relative energy (kJ/mol)
- 0: 0
- 15: 1
- 30: 4
- 45: 8
- 60: 14
- 75: 19
- 90: 21
- 105: 19
- 120: 14
- 135: 8
- 150: 4
- 165: 1
- 180: 0
- 195: 1
- 210: 4
- 225: 8
- 240: 14
- 255: 19
- 270: 21
- 285: 19
- 300: 14
- 315: 8
- 330: 4
- 345: 1

### COCc1cc(=O)[nH]c(=O)[nH]1

O2-C3-C4-C5 angle (degrees): relative energy (kJ/mol)
- 0: 9
- 15: 10
- 30: 12
- 45: 15
- 60: 17
- 75: 16
- 90: 13
- 105: 8
- 120: 4
- 135: 1
- 150: 0
- 165: 1
- 180: 2
- 195: 1
- 210: 0
- 225: 1
- 240: 4
- 255: 8
- 270: 13
- 285: 16
- 300: 17
- 315: 15
- 330: 12
- 345: 10

### O=C(S)C[SiH3]

O1-C2-C4-Si5 angle (degrees): relative energy (kJ/mol)
- 0: 4
- 15: 4
- 30: 3
- 45: 3
- 60: 1
- 75: 0
- 90: 0
- 105: 1
- 120: 3
- 135: 6
- 150: 10
- 165: 13
- 180: 15
- 195: 13
- 210: 10
- 225: 6
- 240: 3
- 255: 1
- 270: 0
- 285: 0
- 300: 1
- 315: 3
- 330: 3
- 345: 4

### CC#C[C@@H]1CCC=C1c1ccco1

C7-C8-C9-C10 angle (degrees): relative energy (kJ/mol)
- 0: 7
- 15: 9
- 30: 11
- 45: 14
- 60: 18
- 75: 22
- 90: 24
- 105: 24
- 120: 19
- 135: 12
- 150: 6
- 165: 2
- 180: 0
- 195: 1
- 210: 4
- 225: 10
- 240: 16
- 255: 21
- 270: 22
- 285: 18
- 300: 14
- 315: 10
- 330: 8
- 345: 7